Bond strengths, computed (gas phase, 298.15 K, from a machine-learned potential, ±0.5 kcal/mol):

CC(C)(C)CC(=N)OCc1ccc(C#N)cc1:

bond  radicals formed                          bond dissociation enthalpy (kcal/mol)
C-C   CC(C)(C)CC(=N)OCc1cc[c]cc1 + [C]#N       134.1
C-H   CC(C)(C)CC(=N)OCc1c[c]c(C#N)cc1 + [H]    114.4
C-H   CC(C)(C)CC(=N)OCc1[c]cc(C#N)cc1 + [H]    114.4
C-C   [CH2]OC(=N)CC(C)(C)C + N#Cc1cc[c]cc1     102.9
C-H   [CH2]C(C)(C)CC(=N)OCc1ccc(C#N)cc1 + [H]  102.7
C-O   CC(C)(C)C[C]=N + N#Cc1ccc(C[O])cc1       98.6
N-H   CC(C)(C)CC(=[N])OCc1ccc(C#N)cc1 + [H]    98.4
C-C   [CH2]C(C)(C)C + N#Cc1ccc(CO[C]=N)cc1     95.9
C-H   CC(C)(C)[CH]C(=N)OCc1ccc(C#N)cc1 + [H]   94.8
C-H   CC(C)(C)CC(=N)O[CH]c1ccc(C#N)cc1 + [H]   87.9
C-C   [CH3] + C[C](C)CC(=N)OCc1ccc(C#N)cc1     87.8
C-C   C[C](C)C + [CH2]C(=N)OCc1ccc(C#N)cc1     81.6
C-O   CC(C)(C)CC(=N)[O] + [CH2]c1ccc(C#N)cc1   67.3

CN(C)c1ncccc1CO:

bond  radicals formed            bond dissociation enthalpy (kcal/mol)
C-H   CN(C)c1nc[c]cc1CO + [H]    113.9
C-H   CN(C)c1ncc[c]c1CO + [H]    112.0
C-H   CN(C)c1n[c]ccc1CO + [H]    107.6
O-H   CN(C)c1ncccc1C[O] + [H]    106.3
C-C   CN(C)c1[c]cccn1 + [CH2]O   96.2
C-N   C[N]C + OCc1[c]nccc1       94.3
C-H   [CH2]N(C)c1ncccc1CO + [H]  92.7
C-O   [CH2]c1cccnc1N(C)C + [OH]  82.0
C-H   CN(C)c1ncccc1[CH]O + [H]   79.2
C-N   [CH3] + C[N]c1ncccc1CO     69.3

CCN1CCCCC1:

bond  radicals formed        bond dissociation enthalpy (kcal/mol)
C-H   [CH2]CN1CCCCC1 + [H]   101.0
C-H   CCN1C[CH]CCC1 + [H]    100.2
C-H   CCN1CC[CH]CC1 + [H]    99.3
C-H   C[CH]N1CCCCC1 + [H]    92.0
C-H   CCN1[CH]CCCC1 + [H]    92.0
C-C   [CH3] + [CH2]N1CCCCC1  81.2
C-N   [CH2]C + C1CC[N]CC1    80.2